## Reaction energies, computed (isolated molecules, 298.15 K, ±3 kJ/mol)

reaction,type,ΔH (kJ/mol),ΔG (kJ/mol),log10 K
ClC1CCC2CC2N1 + Cl = C1CNC2CC2C1 + ClCl,reverse of the chlorination of a saturated carbon,149.9,147.3,-25.8
ClC12CC1CCCN2 + Cl = C1CNC2CC2C1 + ClCl,reverse of the chlorination of a saturated carbon,134.7,132.6,-23.2
CC1CCCNC1 = C1CNC2CC2C1 + [H][H],reverse of the opening of the three-membered ring with hydrogen,165.7,131.6,-23.1
CC1CCCCN1 = C1CNC2CC2C1 + [H][H],reverse of the opening of the three-membered ring with hydrogen,174.8,140.3,-24.6
CC(C)C1CC(C(C)(C)CCl)C(=O)O1 + Cl = CC(C)C1CC(C(C)(C)C)C(=O)O1 + ClCl,reverse of the chlorination of a saturated carbon,120.0,116.8,-20.5
CC(C)C1(Cl)CC(C(C)(C)C)C(=O)O1 + Cl = CC(C)C1CC(C(C)(C)C)C(=O)O1 + ClCl,reverse of the chlorination of a saturated carbon,138.6,134.6,-23.6
CC1CC(C(C)(C)C)C(=O)O1 + CCC = CC(C)C1CC(C(C)(C)C)C(=O)O1 + C,reverse of the exchange of groups with methane,-19.4,-11.0,1.9
CNC(Cl)(OC)OC(Cl)Nc1nonc1NO + Cl = CNC(OC)OC(Cl)Nc1nonc1NO + ClCl,reverse of the chlorination of a saturated carbon,129.6,123.2,-21.6
CNC(OC)OC(Cl)(Cl)Nc1nonc1NO + Cl = CNC(OC)OC(Cl)Nc1nonc1NO + ClCl,reverse of the chlorination of a saturated carbon,104.0,99.3,-17.4
CNC(OC)OC(O)Nc1nonc1NO + Cl = CNC(OC)OC(Cl)Nc1nonc1NO + O,reverse of the exchange of chlorine for hydroxyl,8.1,2.1,-0.4
CC + NCN1CCC(C=O)C1 = CC(=O)C1CCN(CN)C1 + C,reverse of the exchange of groups with methane,-41.3,-37.8,6.6
CC(=NO)C1CCN(CN)C1 + O = CC(=O)C1CCN(CN)C1 + NO,reverse of the oxime formation,47.6,39.5,-6.9
CN=C(C)C1CCN(CN)C1 + O = CC(=O)C1CCN(CN)C1 + CN,reverse of the imine formation with methylamine,2.3,-4.1,0.7
CC(O)(O)C1CCN(CN)C1 = CC(=O)C1CCN(CN)C1 + O,reverse of the hydration of the carbonyl group,36.9,-16.9,3.0
NCN1CCC(C(=O)CCl)C1 + Cl = CC(=O)C1CCN(CN)C1 + ClCl,reverse of the chlorination of a saturated carbon,104.9,100.7,-17.6
CC(O)C1CCN(CN)C1 = CC(=O)C1CCN(CN)C1 + [H][H],reverse of the hydrogenation of the C=O bond,69.0,27.2,-4.8
COC(C)(O)C1CCN(CN)C1 = CC(=O)C1CCN(CN)C1 + CO,reverse of the addition of methanol to the carbonyl group,41.3,-18.1,3.2
CC(=O)C1CC(Cl)N(CN)C1 + Cl = CC(=O)C1CCN(CN)C1 + ClCl,reverse of the chlorination of a saturated carbon,152.9,150.7,-26.4
CSc1c([N+](=O)[O-])ccnc1N(C)C + O = CSc1cccnc1N(C)C + O[N+](=O)[O-],reverse of the nitration of the aromatic ring with nitric acid,104.1,96.9,-17.0
CSc1ccc([N+](=O)[O-])nc1N(C)C + O = CSc1cccnc1N(C)C + O[N+](=O)[O-],reverse of the nitration of the aromatic ring with nitric acid,125.7,119.8,-21.0
CSc1cc(Cl)cnc1N(C)C + Cl = CSc1cccnc1N(C)C + ClCl,reverse of the chlorination of the aromatic ring,118.4,116.7,-20.4
CN(C)c1ncccc1SCCl + Cl = CSc1cccnc1N(C)C + ClCl,reverse of the chlorination of a saturated carbon,115.1,110.6,-19.4
CSc1ccc(Cl)nc1N(C)C + Cl = CSc1cccnc1N(C)C + ClCl,reverse of the chlorination of the aromatic ring,130.8,128.5,-22.5
CSc1cccnc1N(C)CCl + Cl = CSc1cccnc1N(C)C + ClCl,reverse of the chlorination of a saturated carbon,136.8,133.6,-23.4
CN(C)c1ncccc1S(C)=O + O = CSc1cccnc1N(C)C + OO,reverse of the oxidation of the sulfur atom with hydrogen peroxide,217.4,209.8,-36.7
O=C1CCC(NO)CN1 + [H][H] = ONC1CCC(O)NC1,reverse of the loss of hydrogen from the alcohol,-10.1,28.7,-5.0
ONC1CC=CNC1 + O = ONC1CCC(O)NC1,reverse of the loss of water,-41.1,7.3,-1.3
ONC1(Cl)CCC(O)NC1 + Cl = ONC1CCC(O)NC1 + ClCl,reverse of the chlorination of a saturated carbon,148.7,143.0,-25.0
ONC1CNC(O)C(Cl)C1 + Cl = ONC1CCC(O)NC1 + ClCl,reverse of the chlorination of a saturated carbon,126.5,121.6,-21.3
COc1cc([N+](=O)[O-])c(OC)o1 + O = COc1ccc(OC)o1 + O[N+](=O)[O-],reverse of the nitration of the aromatic ring with nitric acid,113.5,111.2,-19.5
COc1cc(Cl)c(OC)o1 + Cl = COc1ccc(OC)o1 + ClCl,reverse of the chlorination of the aromatic ring,105.5,107.7,-18.9
COc1ccc(OCCl)o1 + Cl = COc1ccc(OC)o1 + ClCl,reverse of the chlorination of a saturated carbon,122.1,120.8,-21.2
CC(C)(C)c1nc(O)c([N+](=O)[O-])[nH]1 + O = CC(C)(C)c1nc(O)c[nH]1 + O[N+](=O)[O-],reverse of the nitration of the aromatic ring with nitric acid,138.8,130.5,-22.9
CC(C)(C)c1nc(O)c(Cl)[nH]1 + Cl = CC(C)(C)c1nc(O)c[nH]1 + ClCl,reverse of the chlorination of the aromatic ring,106.2,104.8,-18.4
CC + CC(C)c1nc(O)c[nH]1 = CC(C)(C)c1nc(O)c[nH]1 + C,reverse of the exchange of groups with methane,-19.0,-12.8,2.2
CC(C)(CCl)c1nc(O)c[nH]1 + Cl = CC(C)(C)c1nc(O)c[nH]1 + ClCl,reverse of the chlorination of a saturated carbon,123.0,119.4,-20.9